Vibrations (calculated, isolated molecules, harmonic)

**O=C(N[C@@H](O)c1ccccc1CO)[C@H]1CCCCS1, C14H19NO3S**

Harmonic vibrations (cm^-1): 16, 22, 35, 60, 87, 107, 123, 141, 195, 208, 227, 233, 247, 271, 299, 328, 339, 358, 377, 385, 408, 433, 479, 491, 531, 547, 578, 596, 621, 644, 654, 694, 733, 754, 763, 775, 789, 834, 852, 878, 898, 902, 936, 965, 980, 983, 1005, 1021, 1033, 1044, 1061, 1078, 1094, 1104, 1117, 1136, 1152, 1179, 1187, 1200, 1217, 1222, 1238, 1240, 1264, 1286, 1290, 1312, 1322, 1333, 1351, 1379, 1384, 1388, 1393, 1396, 1423, 1449, 1469, 1480, 1486, 1487, 1499, 1516, 1533, 1543, 1627, 1653, 1741, 3016, 3020, 3033, 3040, 3053, 3053, 3079, 3085, 3103, 3107, 3114, 3121, 3169, 3182, 3194, 3208, 3594, 3782, 3813
Zero-point energy: 200.0 kcal/mol
Entropy at 298.15 K (vibrations below 60 cm^-1 counted as 60): 571.2 J/(mol K)
Rotational constants (GHz): 0.573, 0.203, 0.198

**C=C[C@@H](OC(=O)CO)C(=O)OC, C7H10O5**

Harmonic vibrations (cm^-1): 36, 54, 67, 83, 104, 108, 146, 157, 224, 244, 280, 320, 346, 357, 380, 399, 529, 581, 661, 718, 728, 801, 913, 941, 960, 985, 1014, 1031, 1044, 1083, 1134, 1186, 1192, 1216, 1243, 1253, 1266, 1306, 1318, 1336, 1379, 1463, 1478, 1480, 1497, 1502, 1508, 1698, 1794, 1815, 3035, 3069, 3086, 3108, 3153, 3154, 3179, 3187, 3248, 3764
Zero-point energy: 107.7 kcal/mol
Entropy at 298.15 K (vibrations below 60 cm^-1 counted as 60): 484.4 J/(mol K)
Rotational constants (GHz): 1.354, 0.603, 0.468